## Electron affinities of radicals (calculated, isolated molecules, 298.15 K, machine-learned potential, ±1.9 kJ/mol)

radical: anion | electron affinity (kJ/mol)
- [S]CCCCC1CC1: [S-]CCCCC1CC1 | 198.1